Reaction enthalpies from bond strengths, computed (gas phase, 298.15 K, bond dissociation enthalpies in kJ/mol, ±2 kJ/mol)

C=CCC(CC=O)C1CCC1 + BrBr → C=CCC(Br)C1CCC1 + O=CCBr: ΔH -24 kJ/mol
  broken: C-C in C=CCC(CC=O)C1CCC1 342, Br-Br in BrBr 192
  formed: C-Br in C=CCC(Br)C1CCC1 302, C-Br in O=CCBr 256